Bonds broken and formed, calculated (gas phase, 298.15 K, bond dissociation enthalpies in kcal/mol, from a machine-learned potential, ±0.5 kcal/mol)

C=CCCCC(F)Cl + hydrogen bromide (Br) → C=CCBr + CCC(F)Cl; broken C-C in C=CCCCC(F)Cl 74.8, Br-H in hydrogen bromide (Br) 87.2; formed C-Br in C=CCBr 56.1, C-H in CCC(F)Cl 101.9; ΔH 162.0 - 158.0 = 4.0 kcal/mol

NCNC(=O)C(N)C=O + bromine (BrBr) → O=CBr + NCNC(=O)C(N)Br; broken C-C in NCNC(=O)C(N)C=O 72.7, Br-Br in bromine (BrBr) 46.0; formed C-Br in O=CBr 67.7, C-Br in NCNC(=O)C(N)Br 58.8; ΔH 118.7 - 126.5 = -7.8 kcal/mol